**Computed bond dissociation enthalpies (isolated molecules, 298.15 K, from a machine-learned potential, ±0.02 eV)**

CC(C)c1ccccc1S

| bond | radicals formed | bond dissociation enthalpy (eV) |
| --- | --- | --- |
| C-C | [CH3] + C[CH]c1ccccc1S | 3.266 |
| S-H | CC(C)c1ccccc1[S] + [H] | 3.448 |
| C-S | CC(C)c1[c]cccc1 + [SH] | 3.732 |
| C-H | C[C](C)c1ccccc1S + [H] | 3.895 |
| C-C | C[CH]C + Sc1[c]cccc1 | 4.332 |
| C-H | [CH2]C(C)c1ccccc1S + [H] | 4.390 |
| C-H | CC(C)c1[c]cccc1S + [H] | 4.823 |
| C-H | CC(C)c1cc[c]cc1S + [H] | 4.871 |
| C-H | CC(C)c1c[c]ccc1S + [H] | 4.882 |
| C-H | CC(C)c1ccc[c]c1S + [H] | 4.900 |

CC(C)c1ccccc1S(C)(=O)=O

| bond | radicals formed | bond dissociation enthalpy (eV) |
| --- | --- | --- |
| C-S | CC(C)c1ccccc1[S](=O)=O + [CH3] | 3.085 |
| C-C | [CH3] + C[CH]c1ccccc1S(C)(=O)=O | 3.297 |
| C-S | CC(C)c1[c]cccc1 + C[S](=O)=O | 3.494 |
| C-H | C[C](C)c1ccccc1S(C)(=O)=O + [H] | 4.036 |
| C-C | C[CH]C + CS(=O)(=O)c1[c]cccc1 | 4.368 |
| C-H | [CH2]C(C)c1ccccc1S(C)(=O)=O + [H] | 4.386 |
| C-H | [CH2]S(=O)(=O)c1ccccc1C(C)C + [H] | 4.508 |
| C-H | CC(C)c1[c]cccc1S(C)(=O)=O + [H] | 4.845 |
| C-H | CC(C)c1c[c]ccc1S(C)(=O)=O + [H] | 4.886 |
| C-H | CC(C)c1cc[c]cc1S(C)(=O)=O + [H] | 4.919 |
| C-H | CC(C)c1ccc[c]c1S(C)(=O)=O + [H] | 4.923 |

CCc1ccccc1-c1ccccc1

| bond | radicals formed | bond dissociation enthalpy (eV) |
| --- | --- | --- |
| C-C | [CH3] + [CH2]c1ccccc1-c1ccccc1 | 3.344 |
| C-H | C[CH]c1ccccc1-c1ccccc1 + [H] | 3.784 |
| C-C | [CH2]C + [c]1ccccc1-c1ccccc1 | 4.358 |
| C-H | [CH2]Cc1ccccc1-c1ccccc1 + [H] | 4.419 |
| C-H | CCc1[c]cccc1-c1ccccc1 + [H] | 4.868 |
| C-H | CCc1ccccc1-c1c[c]ccc1 + [H] | 4.879 |
| C-H | CCc1c[c]ccc1-c1ccccc1 + [H] | 4.884 |
| C-H | CCc1ccc[c]c1-c1ccccc1 + [H] | 4.890 |
| C-H | CCc1cc[c]cc1-c1ccccc1 + [H] | 4.891 |
| C-H | CCc1ccccc1-c1cc[c]cc1 + [H] | 4.895 |
| C-H | CCc1ccccc1-c1[c]cccc1 + [H] | 4.903 |
| C-C | CCc1[c]cccc1 + [c]1ccccc1 | 5.039 |

CCc1ccccc1Br

| bond | radicals formed | bond dissociation enthalpy (eV) |
| --- | --- | --- |
| C-C | [CH3] + [CH2]c1ccccc1Br | 3.385 |
| C-Br | CCc1[c]cccc1 + [Br] | 3.578 |
| C-H | C[CH]c1ccccc1Br + [H] | 3.815 |
| C-H | [CH2]Cc1ccccc1Br + [H] | 4.431 |
| C-C | [CH2]C + Brc1[c]cccc1 | 4.512 |
| C-H | CCc1[c]cccc1Br + [H] | 4.873 |
| C-H | CCc1cc[c]cc1Br + [H] | 4.901 |
| C-H | CCc1c[c]ccc1Br + [H] | 4.904 |
| C-H | CCc1ccc[c]c1Br + [H] | 4.927 |

CCc1ccccc1C

| bond | radicals formed | bond dissociation enthalpy (eV) |
| --- | --- | --- |
| C-C | [CH3] + [CH2]c1ccccc1C | 3.329 |
| C-H | C[CH]c1ccccc1C + [H] | 3.774 |
| C-H | [CH2]c1ccccc1CC + [H] | 3.880 |
| C-H | [CH2]Cc1ccccc1C + [H] | 4.390 |
| C-C | [CH2]C + Cc1[c]cccc1 | 4.399 |
| C-C | CCc1[c]cccc1 + [CH3] | 4.445 |
| C-H | CCc1[c]cccc1C + [H] | 4.853 |
| C-H | CCc1ccc[c]c1C + [H] | 4.867 |
| C-H | CCc1cc[c]cc1C + [H] | 4.887 |
| C-H | CCc1c[c]ccc1C + [H] | 4.887 |

CCc1ccccc1C#N

| bond | radicals formed | bond dissociation enthalpy (eV) |
| --- | --- | --- |
| C-C | [CH3] + [CH2]c1ccccc1C#N | 3.372 |
| C-H | C[CH]c1ccccc1C#N + [H] | 3.787 |
| C-H | [CH2]Cc1ccccc1C#N + [H] | 4.435 |
| C-C | [CH2]C + N#Cc1[c]cccc1 | 4.566 |
| C-H | CCc1c[c]ccc1C#N + [H] | 4.894 |
| C-H | CCc1[c]cccc1C#N + [H] | 4.906 |
| C-H | CCc1cc[c]cc1C#N + [H] | 4.927 |
| C-H | CCc1ccc[c]c1C#N + [H] | 4.954 |
| C-C | CCc1[c]cccc1 + [C]#N | 5.847 |

CCc1ccccc1C(=O)OC

| bond | radicals formed | bond dissociation enthalpy (eV) |
| --- | --- | --- |
| C-C | [CH3] + [CH2]c1ccccc1C(=O)OC | 3.370 |
| C-O | CCc1ccccc1C([O])=O + [CH3] | 3.739 |
| C-H | C[CH]c1ccccc1C(=O)OC + [H] | 3.820 |
| C-O | CCc1ccccc1[C]=O + C[O] | 4.269 |
| C-H | [CH2]OC(=O)c1ccccc1CC + [H] | 4.298 |
| C-C | [CH2]C + COC(=O)c1[c]cccc1 | 4.388 |
| C-H | [CH2]Cc1ccccc1C(=O)OC + [H] | 4.421 |
| C-C | CCc1[c]cccc1 + CO[C]=O | 4.581 |
| C-H | CCc1c[c]ccc1C(=O)OC + [H] | 4.881 |
| C-H | CCc1[c]cccc1C(=O)OC + [H] | 4.887 |
| C-H | CCc1ccc[c]c1C(=O)OC + [H] | 4.897 |
| C-H | CCc1cc[c]cc1C(=O)OC + [H] | 4.907 |

CCc1ccccc1C(F)(F)F

| bond | radicals formed | bond dissociation enthalpy (eV) |
| --- | --- | --- |
| C-C | [CH3] + [CH2]c1ccccc1C(F)(F)F | 3.376 |
| C-H | C[CH]c1ccccc1C(F)(F)F + [H] | 3.810 |
| C-H | [CH2]Cc1ccccc1C(F)(F)F + [H] | 4.433 |
| C-C | [CH2]C + FC(F)(F)c1[c]cccc1 | 4.456 |
| C-C | CCc1[c]cccc1 + F[C](F)F | 4.752 |
| C-H | CCc1c[c]ccc1C(F)(F)F + [H] | 4.893 |
| C-H | CCc1[c]cccc1C(F)(F)F + [H] | 4.896 |
| C-H | CCc1cc[c]cc1C(F)(F)F + [H] | 4.923 |
| C-H | CCc1ccc[c]c1C(F)(F)F + [H] | 4.927 |
| C-F | CCc1ccccc1[C](F)F + [F] | 5.226 |